Computed reaction enthalpies from bond strengths (isolated molecules, 298.15 K, bond dissociation enthalpies in kJ/mol, machine-learned potential, ±2 kJ/mol)

CC(=O)CC(=O)C(=O)CCCl + hydrogen sulfide (S) -> SCCCl + CC(=O)CC(=O)C=O
Broken: C-C in CC(=O)CC(=O)C(=O)CCCl 345.6, S-H in hydrogen sulfide (S) 380.5
Formed: C-S in SCCCl 311.2, C-H in CC(=O)CC(=O)C=O 365.6
ΔH = 726.1 - 676.8 = 49.3 kJ/mol